Computed reaction energies (gas phase, 298.15 K, ±2 to 6 kJ/mol):

reaction                                                                                                      type                                              heat of reaction (kJ/mol)  Gibbs energy of reaction (kJ/mol)  log10 K
CC(C)C1CCC(C#N)C1 + C -> CC1CCC(C#N)C1 + CCC                                                                  exchange of groups with methane                   17.2                       8.3                                -1.5
CC(C)C1CCC(C#N)C1 + ClCl -> CC(C)C1CC(C#N)CC1Cl + Cl                                                          chlorination of a saturated carbon                -133.5                     -129.9                             22.8
CC(C)C1CCC(C#N)C1 + O -> CC(C)C1CCC(C(N)=O)C1                                                                 addition of water to the C≡N bond                 -71.5                      -25.1                              4.4
CC(C)C1CCC(C#N)C1 + ClCl -> CC(C)C1CCC(Cl)(C#N)C1 + Cl                                                        chlorination of a saturated carbon                -115.2                     -112.1                             19.6
C=COCC=CC(F)F + [H][H] -> C=COCCCC(F)F                                                                        hydrogenation of the C=C bond                     -133.6                     -96.0                              16.8
C=COCC=CC(F)F + O -> C=COCCC(O)C(F)F                                                                          addition of water to the C=C bond                 -53.0                      -5.4                               0.9
C=COCC=CC(F)F + ClCl -> C=COCC=CC(F)(F)Cl + Cl                                                                chlorination of a saturated carbon                -125.9                     -122.2                             21.4
C=COCC=CC(F)F + BrBr -> C=COCC(Br)C(Br)C(F)F                                                                  addition of bromine to the C=C bond               -108.9                     -59.0                              10.3
[N-]=[N+]=Nc1ccc(C(=O)O)cc1 + ClCl -> [N-]=[N+]=Nc1ccc(C(=O)O)c(Cl)c1 + Cl                                    chlorination of the aromatic ring                 -97.2                      -94.7                              16.6
[N-]=[N+]=Nc1ccc(C(=O)O)cc1 -> [N-]=[N+]=Nc1ccccc1 + O=C=O                                                    loss of carbon dioxide                            -15.8                      -61.0                              10.7
[N-]=[N+]=Nc1ccc(C(=O)O)cc1 + C#C -> O=C(O)c1ccc(-n2ccnn2)cc1                                                 addition of acetylene to the azide                -260.1                     -207.3                             36.3
[N-]=[N+]=Nc1ccc(C(=O)O)cc1 + ClCl -> [N-]=[N+]=Nc1ccc(C(=O)O)cc1Cl + Cl                                      chlorination of the aromatic ring                 -105.0                     -102.2                             17.9
C=CC1CCCC(C(C)(C)C)O1 + C -> C=CC1CCCC(C)O1 + CC(C)C                                                          exchange of groups with methane                   15.8                       7.1                                -1.2
C=CC1CCCC(C(C)(C)C)O1 + [H][H] -> CCC1CCCC(C(C)(C)C)O1                                                        hydrogenation of the C=C bond                     -132.3                     -96.6                              16.9
C=CC1CCCC(C(C)(C)C)O1 + Cl -> CC(C)(C)C1CCCC(CCCl)O1                                                          addition of hydrogen chloride to the C=C bond     -71.4                      -25.8                              4.5
C=CC1CCCC(C(C)(C)C)O1 + Br -> CC(Br)C1CCCC(C(C)(C)C)O1                                                        addition of hydrogen bromide to the C=C bond      -83.0                      -37.0                              6.5
CNC(COc1cnno1)C(=O)Oc1nnc(Br)[nH]1 + ClCl -> O=C(Oc1nnc(Br)[nH]1)C(COc1cnno1)NCCl + Cl                        chlorination of a saturated carbon                -130.6                     -126.1                             22.1
CNC(COc1cnno1)C(=O)Oc1nnc(Br)[nH]1 + O[N+](=O)[O-] -> CNC(COc1onnc1[N+](=O)[O-])C(=O)Oc1nnc(Br)[nH]1 + O      nitration of the aromatic ring with nitric acid   -75.9                      -64.4                              11.3
CNC(COc1cnno1)C(=O)Oc1nnc(Br)[nH]1 + Cl -> CNC(COc1cnno1)C(=O)Oc1nnc(Cl)[nH]1 + Br                            exchange of bromine for chlorine                  4.0                        3.5                                -0.6
CNC(COc1cnno1)C(=O)Oc1nnc(Br)[nH]1 + O -> CNC(COc1cnno1)C(=O)O + Oc1nnc(Br)[nH]1                              hydrolysis of the C(=O)-O bond                    -19.3                      -28.6                              5.0
FC([SiH3])CC1CC1 + C -> CCC1CC1 + FC[SiH3]                                                                    exchange of groups with methane                   26.2                       16.0                               -2.8
FC([SiH3])CC1CC1 + ClCl -> FC([SiH3])CC1CC1Cl + Cl                                                            chlorination of a saturated carbon                -119.1                     -118.2                             20.7
FC([SiH3])CC1CC1 + [H][H] -> CC(C)CC(F)[SiH3]                                                                 opening of the three-membered ring with hydrogen  -156.8                     -125.1                             21.9
FC([SiH3])CC1CC1 + ClCl -> FC([SiH3])C(Cl)C1CC1 + Cl                                                          chlorination of a saturated carbon                -125.9                     -123.1                             21.6
C=CC(Br)NC=COc1ccccc1 + BrBr -> BrCC(Br)C(Br)NC=COc1ccccc1                                                    addition of bromine to the C=C bond               -112.9                     -62.2                              10.9
C=CC(Br)NC=COc1ccccc1 + C -> C=C + CC(Br)NC=COc1ccccc1                                                        exchange of groups with methane                   20.5                       16.5                               -2.9
C=CC(Br)NC=COc1ccccc1 + C=CC=C -> C=CC(Br)NC1CC=CCC1Oc1ccccc1                                                 Diels-Alder reaction with 1,3-butadiene           -169.6                     -105.0                             18.4
C=CC(Br)NC=COc1ccccc1 + C -> BrCNC=COc1ccccc1 + C=CC                                                          exchange of groups with methane                   28.1                       19.3                               -3.4
CCn1ncc(N(C)COC2CCCCC2C#Cn2cnnc2)n1 + [H][H] -> CCn1ncc(N(C)COC2CCCCC2C=Cn2cnnc2)n1                           hydrogenation of the C#C bond to C=C              -195.6                     -156.1                             27.4
CCn1ncc(N(C)COC2CCCCC2C#Cn2cnnc2)n1 + C -> CC + CN(COC1CCCCC1C#Cn1cnnc1)c1cnn(C)n1                            exchange of groups with methane                   37.1                       29.9                               -5.2
CCn1ncc(N(C)COC2CCCCC2C#Cn2cnnc2)n1 + O[N+](=O)[O-] -> CCn1ncc(N(C)COC2CCCCC2C#Cn2cnnc2[N+](=O)[O-])n1 + O    nitration of the aromatic ring with nitric acid   -71.3                      -61.8                              10.8
CCn1ncc(N(C)COC2CCCCC2C#Cn2cnnc2)n1 + O[N+](=O)[O-] -> CCn1nc(N(C)COC2CCCCC2C#Cn2cnnc2)c([N+](=O)[O-])n1 + O  nitration of the aromatic ring with nitric acid   -83.7                      -76.5                              13.4